Conformers (computed, gas phase, atoms numbered as in the SMILES, hydrogens last, machine-learned potential, ±0.4 kJ/mol)

**C=C/C=C(\C(=O)[Si](C)(C)C)c1ccc(OC)cc1**

conformer,shape,relative energy (kJ/mol)
1,C1-C2-C3-C4 180°; C3-C4-C5-O6 48°; C4-C5-Si7-C8 127°; C3-C4-C11-C12 36°; C13-C14-O15-C16 179°,0.00
2,C1-C2-C3-C4 179°; C3-C4-C5-O6 48°; C4-C5-Si7-C8 6°; C3-C4-C11-C12 -144°; C13-C14-O15-C16 179°,0.51

**C=C[C@@H]1CC[C@@H]2[C@@H]1CCCC[C@@H]2[C@@H](O)N1CCCCC1**

conformer,shape,relative energy (kJ/mol)
1,C1-C2-C3-C4 -1°; C11-C12-C13-O14 62°; C12-C13-O14-H41 -79°; C12-C13-N15-C16 -69°; C13 on N15 equatorial,0.00
2,C1-C2-C3-C4 -122°; C11-C12-C13-O14 61°; C12-C13-O14-H41 -168°; C12-C13-N15-C16 -64°; C13 on N15 equatorial,0.25
3,C1-C2-C3-C4 -2°; C11-C12-C13-O14 54°; C12-C13-O14-H41 51°; C12-C13-N15-C16 168°; C13 on N15 equatorial,5.41
4,C1-C2-C3-C4 7°; C11-C12-C13-O14 -72°; C12-C13-O14-H41 71°; C12-C13-N15-C16 176°; C13 on N15 equatorial,13.43
5,C1-C2-C3-C4 -124°; C11-C12-C13-O14 -66°; C12-C13-O14-H41 77°; C12-C13-N15-C16 173°; C13 on N15 equatorial,15.58

**C=C[C@@H]1CC[C@@H]2[C@H]([C@@H](O)N3CCCCC3)CCCC[C@@H]21**

conformer,shape,relative energy (kJ/mol)
1,C1-C2-C3-C4 -127°; C6-C7-C8-O9 60°; C7-C8-O9-H32 -170°; C7-C8-N10-C11 171°; C8 on N10 equatorial,0.00
2,C1-C2-C3-C4 -6°; C6-C7-C8-O9 51°; C7-C8-O9-H32 -176°; C7-C8-N10-C11 -66°; C8 on N10 axial,15.01
3,C1-C2-C3-C4 -6°; C6-C7-C8-O9 52°; C7-C8-O9-H32 51°; C7-C8-N10-C11 -60°; C8 on N10 axial,16.63
4,C1-C2-C3-C4 -9°; C6-C7-C8-O9 58°; C7-C8-O9-H32 167°; C7-C8-N10-C11 92°; C8 on N10 equatorial,26.10
5,C1-C2-C3-C4 -130°; C6-C7-C8-O9 59°; C7-C8-O9-H32 168°; C7-C8-N10-C11 -49°; C8 on N10 equatorial,26.44

**C=C[C@@H]1CC[C@@H]2[C@H]1CCCC[C@H]2[C@H](O)N1CCCCC1**

conformer,shape,relative energy (kJ/mol)
1,C1-C2-C3-C4 121°; C11-C12-C13-O14 -50°; C12-C13-O14-H41 174°; C12-C13-N15-C16 -161°; C13 on N15 equatorial,0.00
2,C1-C2-C3-C4 120°; C11-C12-C13-O14 -52°; C12-C13-O14-H41 63°; C12-C13-N15-C16 -166°; C13 on N15 equatorial,0.35
3,C1-C2-C3-C4 -119°; C11-C12-C13-O14 -56°; C12-C13-O14-H41 -45°; C12-C13-N15-C16 -163°; C13 on N15 axial,1.29
4,C1-C2-C3-C4 -124°; C11-C12-C13-O14 39°; C12-C13-O14-H41 166°; C12-C13-N15-C16 -170°,4.72
5,C1-C2-C3-C4 -9°; C11-C12-C13-O14 33°; C12-C13-O14-H41 -175°; C12-C13-N15-C16 54°; C13 on N15 equatorial,6.79

**O=C(O)C[C@@H]1CC[C@@H](CF)C1**

conformer,shape,relative energy (kJ/mol)
1,O1-C2-O3-H12 -1°; O1-C2-C4-C5 -13°; C2-C4-C5-C6 -69°; C7-C8-C9-F10 -178°,0.00
2,O1-C2-O3-H12 0°; O1-C2-C4-C5 5°; C2-C4-C5-C6 -175°; C7-C8-C9-F10 -61°,1.40
3,O1-C2-O3-H12 0°; O1-C2-C4-C5 5°; C2-C4-C5-C6 64°; C7-C8-C9-F10 59°,3.38
4,O1-C2-O3-H12 0°; O1-C2-C4-C5 -6°; C2-C4-C5-C6 -65°; C7-C8-C9-F10 175°,4.01

**O=C1N[C@@H](C2CCC2)[C@@H]1S**

conformer,shape,relative energy (kJ/mol)
1,N3-C4-C5-C6 48°; C4-C9-S10-H21 -147°,0.00
2,N3-C4-C5-C6 178°; C4-C9-S10-H21 -147°,0.67
3,N3-C4-C5-C6 179°; C4-C9-S10-H21 -62°,1.97
4,N3-C4-C5-C6 -79°; C4-C9-S10-H21 -62°,3.41
5,N3-C4-C5-C6 42°; C4-C9-S10-H21 -149°,3.96